Calculated conformers (isolated molecules, atoms numbered as in the SMILES, hydrogens last, machine-learned potential, ±0.1 kcal/mol)

O=C(Nc1cnoc1)[C@@H]1CC[C@H]2CNCO[C@@H]21:

| conformer | shape | relative energy (kcal/mol) |
| --- | --- | --- |
| 1 | O1-C2-N3-C4 2°; C2-N3-C4-C5 177°; O1-C2-C9-C10 -28°; C11 on C12 equatorial; C9 on C17 equatorial; hydrogen bond N3-H···O16 1.89 Å | 0.00 |
| 2 | O1-C2-N3-C4 2°; C2-N3-C4-C5 0°; O1-C2-C9-C10 -25°; C11 on C12 equatorial; C9 on C17 equatorial; hydrogen bond N3-H···O16 1.89 Å | 1.51 |
| 3 | O1-C2-N3-C4 3°; C2-N3-C4-C5 176°; O1-C2-C9-C10 -19°; hydrogen bond N3-H···O16 1.92 Å | 5.43 |

Fc1c[nH]c(Cc2ccccc2)n1:

| conformer | shape | relative energy (kcal/mol) |
| --- | --- | --- |
| 1 | N4-C5-C6-C7 -11°; C5-C6-C7-C8 92° | 0.00 |
| 2 | N4-C5-C6-C7 24°; C5-C6-C7-C8 -102° | 0.06 |

CC(C)(C)/C=N/OC(=O)CBr:

| conformer | shape | relative energy (kcal/mol) |
| --- | --- | --- |
| 1 | C1-C2-C5-N6 120°; C5-N6-O7-C8 -172°; N6-O7-C8-O9 -176°; O7-C8-C10-Br11 75° | 0.00 |
| 2 | C1-C2-C5-N6 121°; C5-N6-O7-C8 175°; N6-O7-C8-O9 2°; O7-C8-C10-Br11 77° | 0.42 |
| 3 | C1-C2-C5-N6 121°; C5-N6-O7-C8 180°; N6-O7-C8-O9 180°; O7-C8-C10-Br11 -179° | 0.83 |
| 4 | C1-C2-C5-N6 0°; C5-N6-O7-C8 -179°; N6-O7-C8-O9 0°; O7-C8-C10-Br11 179° | 1.20 |

NC(=O)[C@H]1CC[C@H](Cl)CC1:

| conformer | shape | relative energy (kcal/mol) |
| --- | --- | --- |
| 1 | H11-N1-C2-O3 178°; N1-C2-C4-C5 122°; C2 on C4 equatorial; Cl8 on C7 equatorial | 0.00 |
| 2 | H11-N1-C2-O3 -9°; N1-C2-C4-C5 64°; C2 on C4 axial; Cl8 on C7 axial | 0.78 |
| 3 | H11-N1-C2-O3 -3°; N1-C2-C4-C5 -64°; C2 on C4 equatorial; Cl8 on C7 equatorial | 1.83 |
| 4 | H11-N1-C2-O3 4°; N1-C2-C4-C5 98° | 5.47 |
| 5 | H11-N1-C2-O3 171°; N1-C2-C4-C5 -63°; C2 on C4 axial; Cl8 on C7 axial | 5.57 |

CCOCN:

| conformer | shape | relative energy (kcal/mol) |
| --- | --- | --- |
| 1 | C1-C2-O3-C4 180°; C2-O3-C4-N5 180°; O3-C4-N5-H13 59° | 0.00 |
| 2 | C1-C2-O3-C4 175°; C2-O3-C4-N5 72°; O3-C4-N5-H13 -67° | 0.35 |
| 3 | C1-C2-O3-C4 -76°; C2-O3-C4-N5 -175°; O3-C4-N5-H13 -61° | 1.31 |
| 4 | C1-C2-O3-C4 -175°; C2-O3-C4-N5 69°; O3-C4-N5-H13 82° | 2.02 |
| 5 | C1-C2-O3-C4 -82°; C2-O3-C4-N5 -68°; O3-C4-N5-H13 160° | 3.06 |

CC(=O)[C@@H]1c2n[nH]nc2C[C@@]1(NN)C(F)F:

| conformer | shape | relative energy (kcal/mol) |
| --- | --- | --- |
| 1 | C1-C2-C4-C5 0°; C10-C11-N12-N13 -60°; C11-N12-N13-H25 -107°; C10-C11-C14-F15 -180° | 0.00 |
| 2 | C1-C2-C4-C5 -88°; C10-C11-N12-N13 53°; C11-N12-N13-H25 -94°; C10-C11-C14-F15 172°; hydrogen bond N12-H···O3 2.01 Å | 1.78 |
| 3 | C1-C2-C4-C5 31°; C10-C11-N12-N13 52°; C11-N12-N13-H25 -158°; C10-C11-C14-F15 -177° | 2.00 |
| 4 | C1-C2-C4-C5 28°; C10-C11-N12-N13 170°; C11-N12-N13-H25 -91°; C10-C11-C14-F15 -67° | 2.11 |
| 5 | C1-C2-C4-C5 -5°; C10-C11-N12-N13 -64°; C11-N12-N13-H25 -158°; C10-C11-C14-F15 56° | 2.51 |